Deprotonation enthalpy by substituent, calculated (gas phase, 298.15 K, ±3 kJ/mol):

substituent	molecule	product	deprotonation enthalpy (kJ/mol)
methoxy	COc1nc2ccc(C(F)(F)F)cc2[nH]1	COc1nc2ccc(C(F)(F)F)cc2[n-]1	1387.3
cyclopropyl	FC(F)(F)c1ccc2nc(C3CC3)[nH]c2c1	FC(F)(F)c1ccc2nc(C3CC3)[n-]c2c1	1389.1
dimethylamino	CN(C)c1nc2ccc(C(F)(F)F)cc2[nH]1	CN(C)c1nc2ccc(C(F)(F)F)cc2[n-]1	1385.4
vinyl	C=Cc1nc2ccc(C(F)(F)F)cc2[nH]1	C=Cc1nc2ccc(C(F)(F)F)cc2[n-]1	1379.4
ethyl	CCc1nc2ccc(C(F)(F)F)cc2[nH]1	CCc1nc2ccc(C(F)(F)F)cc2[n-]1	1391.9
bromo	FC(F)(F)c1ccc2nc(Br)[nH]c2c1	FC(F)(F)c1ccc2nc(Br)[n-]c2c1	1349.9
formyl	O=Cc1nc2ccc(C(F)(F)F)cc2[nH]1	O=Cc1nc2ccc(C(F)(F)F)cc2[n-]1	1363.6
hydroxy	Oc1nc2ccc(C(F)(F)F)cc2[nH]1	Oc1nc2ccc(C(F)(F)F)cc2[n-]1	1378.6